Calculated acidities (isolated molecules, 298.15 K, from a machine-learned potential, ±0.6 kcal/mol):

NC(=O)Cc1ccc(COC(F)(F)F)cc1Br

ion formed                         atom  deprotonation enthalpy (kcal/mol)
NC(=O)[CH-]c1ccc(COC(F)(F)F)cc1Br  C     343.5
[NH-]C(=O)Cc1ccc(COC(F)(F)F)cc1Br  N     351.0

O=Cc1nc2ccc(F)cc2[nH]1

ion formed              atom  deprotonation enthalpy (kcal/mol)
O=Cc1nc2ccc(F)cc2[n-]1  N     331.2

OC1CC1OC(F)(F)F

ion formed          atom  deprotonation enthalpy (kcal/mol)
[O-]C1CC1OC(F)(F)F  O     360.1

NC(=O)C1CCC1Br

ion formed          atom  deprotonation enthalpy (kcal/mol)
[NH-]C(=O)C1CCC1Br  N     353.9

C=CC(CC)NC=Cc1ccco1

ion formed              atom  deprotonation enthalpy (kcal/mol)
C=CC(CC)[N-]C=Cc1ccco1  N     357.2

C=CC(CC(C=C)S(C)(=O)=O)C(=C)C

ion formed                          atom  deprotonation enthalpy (kcal/mol)
C=C[C-](CC(C=C)C(=C)C)S(C)(=O)=O    C     353.5
C=CC(CC(C=C)S([CH2-])(=O)=O)C(=C)C  C     363.8

O=C(CC1CC1)Nc1cccc(Cl)c1

ion formed                    atom  deprotonation enthalpy (kcal/mol)
O=C(CC1CC1)[N-]c1cccc(Cl)c1   N     343.2
O=C([CH-]C1CC1)Nc1cccc(Cl)c1  C     361.7

COC(=O)CNS(=O)(=O)c1cccc(S)c1

ion formed                         atom  deprotonation enthalpy (kcal/mol)
COC(=O)CNS(=O)(=O)c1cccc([S-])c1   S     325.9
COC(=O)C[N-]S(=O)(=O)c1cccc(S)c1   N     336.6
COC(=O)[CH-]NS(=O)(=O)c1cccc(S)c1  C     346.5